**Addition of hydrogen cyanide to the carbonyl group with C#N by substituent, computed (isolated molecules, 298.15 K, from a machine-learned potential, ±2 kJ/mol)**

| substituent | molecule | product | reaction enthalpy (kJ/mol) |
| --- | --- | --- | --- |
| vinyl | C=CC(=O)C(N)=O | C=CC(O)(C#N)C(N)=O | -39 |
| H | NC(=O)C=O | N#CC(O)C(N)=O | -62 |
| carboxymethyl | NC(=O)C(=O)CC(=O)O | N#CC(O)(CC(=O)O)C(N)=O | -55 |
| 4-methylphenyl | Cc1ccc(C(=O)C(N)=O)cc1 | Cc1ccc(C(O)(C#N)C(N)=O)cc1 | -42 |
| cyclopropyl | NC(=O)C(=O)C1CC1 | N#CC(O)(C(N)=O)C1CC1 | -37 |
| dihydroxyboryl | NC(=O)C(=O)B(O)O | N#CC(O)(B(O)O)C(N)=O | -69 |
| methyl | CC(=O)C(N)=O | CC(O)(C#N)C(N)=O | -45 |